# Computed conformers (gas phase, atoms numbered as in the SMILES, hydrogens last, machine-learned potential, ±0.4 kJ/mol)

## FC(F)(F)[C@@H]1CCCc2ccccc21

conformer	shape	ΔE (kJ/mol)
1	F1-C2-C5-C6 -52°	0.00
2	F1-C2-C5-C6 -50°	2.79
3	F1-C2-C5-C6 -56°	10.78

## O[C@@H]([C@@H]1CCC[C@@H](F)[C@H]1Cl)[C@@H](C(F)(F)F)[C@@](O)(Cl)Oc1nn[nH]n1

conformer	shape	ΔE (kJ/mol)
1	H25-O1-C2-C3 176°; O1-C2-C3-C4 -43°; O1-C2-C11-C12 -35°; C2-C11-C12-F13 75°; C2-C11-C16-O17 -51°; C2 on C3 axial; F8 on C7 equatorial; Cl10 on C9 axial; hydrogen bond O1-H···O17 2.28 Å	0.00
2	H25-O1-C2-C3 -55°; O1-C2-C3-C4 -39°; O1-C2-C11-C12 -47°; C2-C11-C12-F13 -153°; C2-C11-C16-O17 -49°; C2 on C3 axial; F8 on C7 equatorial; Cl10 on C9 axial; hydrogen bond O17-H···O1 1.92 Å	12.29
3	H25-O1-C2-C3 168°; O1-C2-C3-C4 54°; O1-C2-C11-C12 65°; C2-C11-C12-F13 77°; C2-C11-C16-O17 -35°; hydrogen bond O17-H···N24 1.96 Å	25.62
4	H25-O1-C2-C3 165°; O1-C2-C3-C4 54°; O1-C2-C11-C12 71°; C2-C11-C12-F13 -157°; C2-C11-C16-O17 -164°; hydrogen bond O17-H···N24 2.08 Å	26.47
5	H25-O1-C2-C3 -79°; O1-C2-C3-C4 56°; O1-C2-C11-C12 155°; C2-C11-C12-F13 -61°; C2-C11-C16-O17 37°; hydrogen bond O1-H···O17 2.01 Å; hydrogen bond O17-H···N24 2.01 Å	27.97

## O[C@@H]([C@@H]1CCC[C@H](F)[C@H]1Cl)[C@H](C(F)(F)F)[C@@](O)(Cl)Oc1nn[nH]n1

conformer	shape	ΔE (kJ/mol)
1	H25-O1-C2-C3 -79°; O1-C2-C3-C4 32°; O1-C2-C11-C12 57°; C2-C11-C12-F13 34°; C2-C11-C16-O17 48°; C2 on C3 equatorial; F8 on C7 equatorial; Cl10 on C9 equatorial; hydrogen bond O1-H···O17 2.03 Å; hydrogen bond O17-H···N21 1.94 Å	0.00
2	H25-O1-C2-C3 -79°; O1-C2-C3-C4 32°; O1-C2-C11-C12 58°; C2-C11-C12-F13 -87°; C2-C11-C16-O17 49°; C2 on C3 equatorial; F8 on C7 equatorial; Cl10 on C9 equatorial; hydrogen bond O1-H···O17 2.03 Å; hydrogen bond O17-H···N21 1.94 Å	0.01
3	H25-O1-C2-C3 156°; O1-C2-C3-C4 35°; O1-C2-C11-C12 57°; C2-C11-C12-F13 28°; C2-C11-C16-O17 53°; C2 on C3 equatorial; F8 on C7 equatorial; Cl10 on C9 equatorial; hydrogen bond O17-H···N21 1.97 Å	9.63
4	H25-O1-C2-C3 174°; O1-C2-C3-C4 55°; O1-C2-C11-C12 -164°; C2-C11-C12-F13 -40°; C2-C11-C16-O17 -48°; C2 on C3 equatorial; F8 on C7 equatorial; Cl10 on C9 equatorial; hydrogen bond O1-H···O17 1.90 Å	10.46
5	H25-O1-C2-C3 -62°; O1-C2-C3-C4 38°; O1-C2-C11-C12 -76°; C2-C11-C12-F13 168°; C2-C11-C16-O17 72°; hydrogen bond O17-H···N21 1.92 Å	16.32

## CC(C)(C)C[C@@H](O)[C@@H](O)Br

conformer	shape	ΔE (kJ/mol)
1	C1-C2-C5-C6 179°; C2-C5-C6-O7 76°; C5-C6-O7-H23 57°; C5-C6-C8-O9 180°; C6-C8-O9-H25 39°; hydrogen bond O9-H···O7 2.19 Å	0.00
2	C1-C2-C5-C6 -42°; C2-C5-C6-O7 172°; C5-C6-O7-H23 60°; C5-C6-C8-O9 -179°; C6-C8-O9-H25 39°; hydrogen bond O9-H···O7 2.16 Å	4.97
3	C1-C2-C5-C6 -65°; C2-C5-C6-O7 74°; C5-C6-O7-H23 178°; C5-C6-C8-O9 64°; C6-C8-O9-H25 -175°	9.84
4	C1-C2-C5-C6 -52°; C2-C5-C6-O7 86°; C5-C6-O7-H23 -62°; C5-C6-C8-O9 -176°; C6-C8-O9-H25 44°; hydrogen bond O9-H···O7 2.13 Å	10.42

## C=C(Cl)CO/C=C/c1ccco1

conformer	shape	ΔE (kJ/mol)
1	C1-C2-C4-O5 1°; C2-C4-O5-C6 -180°; C4-O5-C6-C7 0°; C6-C7-C8-C9 180°	0.00
2	C1-C2-C4-O5 4°; C2-C4-O5-C6 82°; C4-O5-C6-C7 -7°; C6-C7-C8-C9 179°	0.67
3	C1-C2-C4-O5 -2°; C2-C4-O5-C6 -80°; C4-O5-C6-C7 171°; C6-C7-C8-C9 -180°	2.62
4	C1-C2-C4-O5 117°; C2-C4-O5-C6 177°; C4-O5-C6-C7 2°; C6-C7-C8-C9 179°	4.61

## NCc1ncno1

conformer	shape	ΔE (kJ/mol)
1	H8-N1-C2-C3 57°; N1-C2-C3-N4 -1°	0.00
2	H8-N1-C2-C3 47°; N1-C2-C3-N4 -30°	5.34